Conformers, calculated (gas phase, atoms numbered as in the SMILES, hydrogens last, from a machine-learned potential, ±0.004 eV):

CO/C(CC(C)(C)C)=N/CNC(C)=O

conformer	shape	relative energy (eV)
1	C1-O2-C3-C4 -179°; O2-C3-C4-C5 87°; C3-C4-C5-C6 -57°; C3-N9-C10-N11 -116°; N9-C10-N11-C12 86°	0.000
2	C1-O2-C3-C4 179°; O2-C3-C4-C5 -82°; C3-C4-C5-C6 -176°; C3-N9-C10-N11 -128°; N9-C10-N11-C12 137°	0.038
3	C1-O2-C3-C4 178°; O2-C3-C4-C5 -84°; C3-C4-C5-C6 62°; C3-N9-C10-N11 -126°; N9-C10-N11-C12 142°	0.038
4	C1-O2-C3-C4 180°; O2-C3-C4-C5 -79°; C3-C4-C5-C6 -178°; C3-N9-C10-N11 -180°; N9-C10-N11-C12 -180°	0.057
5	C1-O2-C3-C4 178°; O2-C3-C4-C5 -84°; C3-C4-C5-C6 61°; C3-N9-C10-N11 -123°; N9-C10-N11-C12 -69°	0.128

CO/C(CC(C)(C)C)=N\CNC(C)=O

conformer	shape	relative energy (eV)
1	C1-O2-C3-C4 -52°; O2-C3-C4-C5 -74°; C3-C4-C5-C6 -52°; C3-N9-C10-N11 -119°; N9-C10-N11-C12 74°	0.000
2	C1-O2-C3-C4 -21°; O2-C3-C4-C5 -92°; C3-C4-C5-C6 178°; C3-N9-C10-N11 -179°; N9-C10-N11-C12 -173°	0.005
3	C1-O2-C3-C4 -18°; O2-C3-C4-C5 -94°; C3-C4-C5-C6 61°; C3-N9-C10-N11 164°; N9-C10-N11-C12 -78°	0.012
4	C1-O2-C3-C4 -9°; O2-C3-C4-C5 180°; C3-C4-C5-C6 -61°; C3-N9-C10-N11 -170°; N9-C10-N11-C12 98°	0.028

CP(C)(=O)C/C=C/CC(N)=O

conformer	shape	relative energy (eV)
1	C1-P2-C5-C6 176°; P2-C5-C6-C7 -84°; C6-C7-C8-C9 -105°; C7-C8-C9-N10 13°; C8-C9-N10-H24 -179°; hydrogen bond N10-H···O4 2.01 Å	0.000
2	C1-P2-C5-C6 -158°; P2-C5-C6-C7 -86°; C6-C7-C8-C9 -96°; C7-C8-C9-N10 35°; C8-C9-N10-H24 173°; hydrogen bond N10-H···O4 2.12 Å	0.077

CP(C)(=O)C/C=C\CC(N)=O

conformer	shape	relative energy (eV)
1	C1-P2-C5-C6 56°; P2-C5-C6-C7 84°; C6-C7-C8-C9 -127°; C7-C8-C9-N10 93°; C8-C9-N10-H24 -7°; hydrogen bond N10-H···O4 1.87 Å	0.000
2	C1-P2-C5-C6 -56°; P2-C5-C6-C7 -77°; C6-C7-C8-C9 -45°; C7-C8-C9-N10 122°; C8-C9-N10-H24 -26°; hydrogen bond N10-H···O4 2.00 Å	0.169

CCO[C@H]1C[C@H](Cc2onc3c2CC3)[C@H](C(F)(F)F)CCN1

conformer	shape	relative energy (eV)
1	C1-C2-O3-C4 -171°; C2-O3-C4-C5 171°; C5-C6-C7-C8 172°; C6-C7-C8-O9 -57°; C6-C15-C16-F17 -175°	0.000
2	C1-C2-O3-C4 168°; C2-O3-C4-C5 74°; C5-C6-C7-C8 67°; C6-C7-C8-O9 -110°; C6-C15-C16-F17 47°	0.061
3	C1-C2-O3-C4 -87°; C2-O3-C4-C5 158°; C5-C6-C7-C8 171°; C6-C7-C8-O9 -61°; C6-C15-C16-F17 66°	0.062
4	C1-C2-O3-C4 107°; C2-O3-C4-C5 168°; C5-C6-C7-C8 65°; C6-C7-C8-O9 -133°; C6-C15-C16-F17 -173°	0.067
5	C1-C2-O3-C4 176°; C2-O3-C4-C5 164°; C5-C6-C7-C8 176°; C6-C7-C8-O9 -65°; C6-C15-C16-F17 64°	0.082

CCO[C@H]1C[C@H](Cc2onc3c2CC3)[C@@H](C(F)(F)F)CCN1

conformer	shape	relative energy (eV)
1	C1-C2-O3-C4 -176°; C2-O3-C4-C5 166°; C5-C6-C7-C8 173°; C6-C7-C8-O9 99°; C6-C15-C16-F17 75°	0.000
2	C1-C2-O3-C4 -175°; C2-O3-C4-C5 165°; C5-C6-C7-C8 173°; C6-C7-C8-O9 -68°; C6-C15-C16-F17 75°	0.008
3	C1-C2-O3-C4 168°; C2-O3-C4-C5 67°; C5-C6-C7-C8 55°; C6-C7-C8-O9 60°; C6-C15-C16-F17 75°	0.015
4	C1-C2-O3-C4 -83°; C2-O3-C4-C5 159°; C5-C6-C7-C8 -76°; C6-C7-C8-O9 63°; C6-C15-C16-F17 -177°	0.045
5	C1-C2-O3-C4 -71°; C2-O3-C4-C5 175°; C5-C6-C7-C8 67°; C6-C7-C8-O9 -149°; C6-C15-C16-F17 56°	0.059